**Bond dissociation enthalpies of O=CC(S)NC(=O)c1ccccc1, calculated (gas phase, 298.15 K, machine-learned potential, ±0.6 kcal/mol)**

bond: radicals formed | bond dissociation enthalpy (kcal/mol)
- C-C: [CH]=O (formyl radical) + O=C(N[CH]S)c1ccccc1 | 75.6
- C-S: O=C[CH]NC(=O)c1ccccc1 + [SH] (sulfanyl radical) | 54.5
- C-N: O=C[CH]S + [NH]C(=O)c1ccccc1 | 76.8
- C-N: [NH]C(S)C=O + O=[C]c1ccccc1 | 96.8
- C-C: O=[C]NC(S)C=O + [c]1ccccc1 (phenyl radical) | 103.1
- C-H: O=[C]C(S)NC(=O)c1ccccc1 + [H] (hydrogen atom) | 93.0
- C-H: O=C[C](S)NC(=O)c1ccccc1 + [H] (hydrogen atom) | 76.7
- S-H: O=CC([S])NC(=O)c1ccccc1 + [H] (hydrogen atom) | 88.3
- N-H: O=CC(S)[N]C(=O)c1ccccc1 + [H] (hydrogen atom) | 109.0
- C-H: O=CC(S)NC(=O)c1[c]cccc1 + [H] (hydrogen atom) | 111.5
- C-H: O=CC(S)NC(=O)c1c[c]ccc1 + [H] (hydrogen atom) | 113.0
- C-H: O=CC(S)NC(=O)c1cc[c]cc1 + [H] (hydrogen atom) | 113.1